Computed bond lengths and angles of O=C(C[C@@H]1CC[C@]2(C(F)(F)F)NC[C@H]2C1)c1cn[nH]c1 (gas phase, atoms numbered as in the SMILES, hydrogens last):

{"bond": "O1=C2", "length_angstrom": 1.217}
{"bond": "C2-C3", "length_angstrom": 1.515}
{"bond": "C3-C4", "length_angstrom": 1.527}
{"bond": "C4-C5", "length_angstrom": 1.556}
{"bond": "C5-C6", "length_angstrom": 1.551}
{"bond": "C6-C7", "length_angstrom": 1.520}
{"bond": "C7-C8", "length_angstrom": 1.530}
{"bond": "C8-F9", "length_angstrom": 1.340}
{"bond": "C8-F10", "length_angstrom": 1.338}
{"bond": "C8-F11", "length_angstrom": 1.346}
{"bond": "C7-N12", "length_angstrom": 1.486}
{"bond": "N12-C13", "length_angstrom": 1.503}
{"bond": "C13-C14", "length_angstrom": 1.541}
{"bond": "C14-C15", "length_angstrom": 1.505}
{"bond": "C2-C16", "length_angstrom": 1.470}
{"bond": "C16:C17", "length_angstrom": 1.415}
{"bond": "C17:N18", "length_angstrom": 1.325}
{"bond": "N18:N19", "length_angstrom": 1.349}
{"bond": "N19:C20", "length_angstrom": 1.342}
{"bond": "C15-C4", "length_angstrom": 1.555}
{"bond": "C20:C16", "length_angstrom": 1.383}
{"bond": "C14-C7", "length_angstrom": 1.524}
{"bond": "C3-H21", "length_angstrom": 1.095}
{"bond": "C3-H22", "length_angstrom": 1.094}
{"bond": "C4-H23", "length_angstrom": 1.091}
{"bond": "C5-H24", "length_angstrom": 1.086}
{"bond": "C5-H25", "length_angstrom": 1.092}
{"bond": "C6-H26", "length_angstrom": 1.090}
{"bond": "C6-H27", "length_angstrom": 1.091}
{"bond": "N12-H28", "length_angstrom": 1.013}
{"bond": "C13-H29", "length_angstrom": 1.087}
{"bond": "C13-H30", "length_angstrom": 1.087}
{"bond": "C14-H31", "length_angstrom": 1.092}
{"bond": "C15-H32", "length_angstrom": 1.090}
{"bond": "C15-H33", "length_angstrom": 1.089}
{"bond": "C17-H34", "length_angstrom": 1.077}
{"bond": "N19-H35", "length_angstrom": 1.003}
{"bond": "C20-H36", "length_angstrom": 1.075}

{"angle": "O1-C2-C3", "value_degrees": 122.4}
{"angle": "O1-C2-C16", "value_degrees": 121.0}
{"angle": "C3-C2-C16", "value_degrees": 116.6}
{"angle": "C2-C3-C4", "value_degrees": 114.0}
{"angle": "C3-C4-C5", "value_degrees": 111.0}
{"angle": "C3-C4-C15", "value_degrees": 110.7}
{"angle": "C5-C4-C15", "value_degrees": 114.4}
{"angle": "C4-C5-C6", "value_degrees": 118.4}
{"angle": "C5-C6-C7", "value_degrees": 108.7}
{"angle": "C6-C7-C8", "value_degrees": 110.8}
{"angle": "C6-C7-N12", "value_degrees": 123.2}
{"angle": "C6-C7-C14", "value_degrees": 108.4}
{"angle": "C8-C7-N12", "value_degrees": 108.6}
{"angle": "C8-C7-C14", "value_degrees": 117.3}